## Bond dissociation enthalpies of CS(=O)(=O)N1CCC(C(=O)O)C1 (calculated, isolated molecules, 298.15 K, from a machine-learned potential, ±0.02 eV)

bond,radicals formed,bond dissociation enthalpy (eV)
N-S,C[S](=O)=O + O=C(O)C1CC[N]C1,3.043
C-S,[CH3] (methyl radical) + O=C(O)C1CCN([S](=O)=O)C1,3.233
C-C,CS(=O)(=O)N1C[CH]CC1 + O=[C]O,3.964
C-H,CS(=O)(=O)N1CC[C](C(=O)O)C1 + [H] (hydrogen atom),3.995
C-H,CS(=O)(=O)N1[CH]C(C(=O)O)CC1 + [H] (hydrogen atom),4.019
C-H,CS(=O)(=O)N1[CH]CC(C(=O)O)C1 + [H] (hydrogen atom),4.095
C-H,CS(=O)(=O)N1C[CH]C(C(=O)O)C1 + [H] (hydrogen atom),4.457
C-H,[CH2]S(=O)(=O)N1CCC(C(=O)O)C1 + [H] (hydrogen atom),4.499
C-O,CS(=O)(=O)N1CCC([C]=O)C1 + [OH] (hydroxyl radical),4.770
O-H,CS(=O)(=O)N1CCC(C([O])=O)C1 + [H] (hydrogen atom),4.793